Weakest bonds of unstable molecules, calculated (isolated molecules, 298.15 K, from a machine-learned potential, ±0.5 kcal/mol)

molecule: weakest bond | bond dissociation enthalpy (kcal/mol)
CC(S)O[N+](=O)[O-]: N-O | 38.5
NCC1CCCC1O[N+](=O)[O-]: N-O | 41.4
O=C(O)CCCCC(=O)OO: O-O | 45.6
CC(=O)OOCP(C)C: O-O | 29.7